Relaxed molecules: calculated positions (Å); atoms in the order of the SMILES, hydrogens last

C1: at (0.395, -0.751, -3.274)
C2: at (0.682, 0.028, -2.233)
C3: at (0.721, -0.449, -0.825)
C4: at (2.000, -0.089, -0.024)
O5: at (3.175, -0.295, -0.155)
N6: at (1.265, 0.591, 0.907)
C7: at (-0.020, 0.415, 0.236)
C8: at (-1.072, -0.287, 1.063)
C9: at (-1.466, 0.533, 2.259)
O10: at (-0.937, 1.560, 2.600)
O11: at (-2.490, -0.018, 2.934)
H12: at (0.391, -0.361, -4.281)
H13: at (0.165, -1.799, -3.143)
H14: at (0.920, 1.074, -2.393)
H15: at (0.482, -1.509, -0.757)
H16: at (1.526, 1.192, 1.672)
H17: at (-0.412, 1.346, -0.173)
H18: at (-1.964, -0.495, 0.470)
H19: at (-0.697, -1.246, 1.426)
H20: at (-2.665, 0.558, 3.689)

Bonds of each atom but hydrogen, with their lengths:
C1: C2 1.331, H12 1.080, H13 1.081
C2: C1 1.331, C3 1.487, H14 1.085
C3: C2 1.487, C4 1.551, C7 1.556, H15 1.089
C4: C3 1.551, O5 1.200, N6 1.367
O5: C4 1.200
N6: C4 1.367, C7 1.460, H16 1.007
C7: C3 1.556, N6 1.460, C8 1.511, H17 1.090
C8: C7 1.511, C9 1.503, H18 1.091, H19 1.092
C9: C8 1.503, O10 1.205, O11 1.345
O10: C9 1.205
O11: C9 1.345, H20 0.966

Double bonds: C1=C2, C4=O5, C9=O10

SMILES: C=C[C@H]1C(=O)N[C@@H]1CC(=O)O

C1: at (-2.674, -2.002, -0.334)
C2: at (-1.798, -0.798, -0.194)
O3: at (-2.168, 0.345, -0.161)
O4: at (-0.497, -1.179, -0.107)
C5: at (0.514, -0.268, 0.026)
C6: at (1.850, -0.583, 0.097)
C7: at (2.536, 0.646, 0.231)
C8: at (1.593, 1.650, 0.234)
C9: at (1.746, 3.054, 0.339)
N10: at (1.866, 4.204, 0.421)
N11: at (0.348, 1.074, 0.108)
H12: at (-2.392, -2.554, -1.227)
H13: at (-3.708, -1.684, -0.397)
H14: at (-2.530, -2.658, 0.522)
H15: at (2.265, -1.572, 0.059)
H16: at (3.598, 0.791, 0.315)
H17: at (-0.546, 1.533, 0.068)

Bonds of each atom but hydrogen, with their lengths:
C1: C2 1.496, H12 1.087, H13 1.084, H14 1.088
C2: C1 1.496, O3 1.202, O4 1.358
O3: C2 1.202
O4: C2 1.358, C5 1.367
C5: O4 1.367, C6 1.374, N11 1.355
C6: C5 1.374, C7 1.414, H15 1.073
C7: C6 1.414, C8 1.377, H16 1.075
C8: C7 1.377, C9 1.416, N11 1.378
C9: C8 1.416, N10 1.159
N10: C9 1.159
N11: C5 1.355, C8 1.378, H17 1.006

Double bond: C2=O3
Triple bond: C9#N10
Aromatic bonds: C5:C6, C5:N11, C6:C7, C7:C8, C8:N11

SMILES: CC(=O)Oc1ccc(C#N)[nH]1

C1: at (-4.691, -1.423, -1.972)
C2: at (-3.932, -0.987, -1.143)
C3: at (-2.984, -0.470, -0.160)
C4: at (-1.545, -0.705, -0.600)
C5: at (-0.538, -0.179, 0.388)
O6: at (-0.902, 0.347, 1.445)
C7: at (0.870, -0.315, 0.058)
C8: at (1.793, 0.147, 0.928)
O9: at (1.544, 0.725, 2.092)
S10: at (3.543, -0.074, 0.577)
C11: at (3.900, 1.688, 0.533)
O12: at (3.635, -0.588, -0.804)
H13: at (-5.369, -1.804, -2.695)
H14: at (-3.152, 0.596, -0.009)
H15: at (-3.156, -0.946, 0.805)
H16: at (-1.352, -0.236, -1.568)
H17: at (-1.352, -1.771, -0.744)
H18: at (1.203, -0.774, -0.861)
H19: at (0.552, 0.731, 2.165)
H20: at (3.332, 2.132, -0.281)
H21: at (3.632, 2.123, 1.493)
H22: at (4.968, 1.783, 0.353)

Bonds of each atom but hydrogen, with their lengths:
C1: C2 1.206, H13 1.062
C2: C1 1.206, C3 1.460
C3: C2 1.460, C4 1.523, H14 1.090, H15 1.090
C4: C3 1.523, C5 1.506, H16 1.093, H17 1.093
C5: C4 1.506, O6 1.235, C7 1.453
O6: C5 1.235
C7: C5 1.453, C8 1.350, H18 1.080
C8: C7 1.350, O9 1.323, S10 1.798
O9: C8 1.323, H19 0.995
S10: C8 1.798, C11 1.798, O12 1.476
C11: S10 1.798, H20 1.087, H21 1.087, H22 1.087
O12: S10 1.476

Double bonds: C5=O6, C7=C8, S10=O12
Triple bond: C1#C2

SMILES: C#CCCC(=O)/C=C(\O)[S@](C)=O

F1: at (0.489, -2.818, 3.014)
C2: at (0.048, -2.608, 1.767)
F3: at (0.279, -3.694, 1.055)
F4: at (-1.275, -2.436, 1.857)
O5: at (0.660, -1.576, 1.175)
C6: at (0.535, -0.324, 1.865)
C7: at (1.097, 0.726, 0.926)
Cl8: at (1.109, 2.262, 1.855)
C9: at (0.321, 0.860, -0.351)
C10: at (0.928, 0.534, -1.559)
C11: at (0.212, 0.606, -2.749)
C12: at (-1.118, 1.007, -2.734)
C13: at (-1.728, 1.340, -1.528)
C14: at (-1.013, 1.268, -0.342)
H15: at (1.104, -0.356, 2.791)
H16: at (-0.513, -0.117, 2.079)
H17: at (2.137, 0.498, 0.708)
H18: at (1.962, 0.215, -1.567)
H19: at (0.691, 0.350, -3.682)
H20: at (-1.678, 1.063, -3.657)
H21: at (-2.762, 1.657, -1.514)
H22: at (-1.485, 1.545, 0.591)

Bonds of each atom but hydrogen, with their lengths:
F1: C2 1.339
C2: F1 1.339, F3 1.319, F4 1.337, O5 1.338
F3: C2 1.319
F4: C2 1.337
O5: C2 1.338, C6 1.435
C6: O5 1.435, C7 1.517, H15 1.087, H16 1.089
C7: C6 1.517, Cl8 1.795, C9 1.500, H17 1.087
Cl8: C7 1.795
C9: C7 1.500, C10 1.391, C14 1.395
C10: C9 1.391, C11 1.391, H18 1.082
C11: C10 1.391, C12 1.389, H19 1.080
C12: C11 1.389, C13 1.392, H20 1.081
C13: C12 1.392, C14 1.387, H21 1.082
C14: C9 1.395, C13 1.387, H22 1.082

Aromatic bonds: C9:C10, C9:C14, C10:C11, C11:C12, C12:C13, C13:C14

SMILES: FC(F)(F)OC[C@H](Cl)c1ccccc1

N1: at (0.880, -2.214, 0.058)
C2: at (-0.013, -1.553, 0.830)
O3: at (-0.862, -2.077, 1.521)
C4: at (0.075, -0.056, 0.736)
O5: at (1.158, 0.486, -0.026)
C6: at (-0.154, 0.596, -0.555)
C7: at (-0.722, 1.983, -0.626)
F8: at (-0.445, 2.675, 0.499)
F9: at (-0.155, 2.644, -1.666)
H10: at (0.917, -3.214, 0.128)
H11: at (1.648, -1.708, -0.345)
H12: at (-0.168, 0.477, 1.645)
H13: at (-0.355, -0.015, -1.428)
H14: at (-1.802, 1.977, -0.775)

Bonds of each atom but hydrogen, with their lengths:
N1: C2 1.353, H10 1.003, H11 1.004
C2: N1 1.353, O3 1.214, C4 1.503
O3: C2 1.214
C4: C2 1.503, O5 1.431, C6 1.464, H12 1.081
O5: C4 1.431, C6 1.419
C6: C4 1.464, O5 1.419, C7 1.500, H13 1.084
C7: C6 1.500, F8 1.350, F9 1.356, H14 1.090
F8: C7 1.350
F9: C7 1.356

Double bond: C2=O3

SMILES: NC(=O)[C@H]1O[C@@H]1C(F)F

C1: at (-2.356, -1.982, 3.106)
C2: at (-1.197, -1.259, 2.489)
O3: at (-0.298, -0.735, 3.096)
O4: at (-1.279, -1.293, 1.144)
C5: at (-0.240, -0.685, 0.439)
C6: at (-0.329, -0.675, -0.896)
N7: at (0.638, -0.214, -1.765)
C8: at (0.167, 0.297, -3.039)
C9: at (1.744, 0.512, -1.164)
B10: at (1.374, 1.885, -0.447)
O11: at (0.327, 2.614, -0.913)
O12: at (2.108, 2.402, 0.582)
H13: at (-2.412, -1.735, 4.160)
H14: at (-3.282, -1.723, 2.599)
H15: at (-2.201, -3.055, 2.994)
H16: at (0.560, -0.300, 1.047)
H17: at (-1.206, -1.100, -1.366)
H18: at (-0.265, 1.298, -2.959)
H19: at (-0.584, -0.382, -3.438)
H20: at (1.002, 0.328, -3.739)
H21: at (2.256, -0.160, -0.467)
H22: at (2.470, 0.723, -1.956)
H23: at (0.203, 3.419, -0.403)
H24: at (2.800, 1.821, 0.898)

Bonds of each atom but hydrogen, with their lengths:
C1: C2 1.499, H13 1.084, H14 1.087, H15 1.090
C2: C1 1.499, O3 1.205, O4 1.348
O3: C2 1.205
O4: C2 1.348, C5 1.395
C5: O4 1.395, C6 1.338, H16 1.076
C6: C5 1.338, N7 1.379, H17 1.082
N7: C6 1.379, C8 1.451, C9 1.453
C8: N7 1.451, H18 1.093, H19 1.088, H20 1.090
C9: N7 1.453, B10 1.593, H21 1.095, H22 1.095
B10: C9 1.593, O11 1.358, O12 1.366
O11: B10 1.358, H23 0.961
O12: B10 1.366, H24 0.957

Double bonds: C2=O3, C5=C6

SMILES: CC(=O)O/C=C/N(C)CB(O)O

O1: at (1.411, -2.076, 2.282)
C2: at (0.971, -1.939, 1.169)
C3: at (-0.362, -2.508, 0.733)
F4: at (-0.932, -3.224, 1.748)
C5: at (1.772, -1.222, 0.092)
O6: at (0.977, -0.716, -0.960)
C7: at (0.243, 0.411, -0.696)
C8: at (-0.486, 0.912, -1.775)
C9: at (-1.272, 2.040, -1.607)
C10: at (-1.340, 2.678, -0.370)
C11: at (-0.611, 2.172, 0.696)
C12: at (0.185, 1.036, 0.545)
H13: at (-1.030, -1.697, 0.442)
H14: at (-0.213, -3.158, -0.133)
H15: at (2.433, -1.958, -0.368)
H16: at (2.386, -0.451, 0.557)
H17: at (-0.419, 0.406, -2.726)
H18: at (-1.833, 2.425, -2.446)
H19: at (-1.955, 3.555, -0.241)
H20: at (-0.658, 2.653, 1.662)
H21: at (0.735, 0.662, 1.395)

Bonds of each atom but hydrogen, with their lengths:
O1: C2 1.205
C2: O1 1.205, C3 1.514, C5 1.522
C3: C2 1.514, F4 1.367, H13 1.090, H14 1.093
F4: C3 1.367
C5: C2 1.522, O6 1.412, H15 1.091, H16 1.090
O6: C5 1.412, C7 1.371
C7: O6 1.371, C8 1.395, C12 1.391
C8: C7 1.395, C9 1.385, H17 1.079
C9: C8 1.385, C10 1.393, H18 1.080
C10: C9 1.393, C11 1.387, H19 1.079
C11: C10 1.387, C12 1.395, H20 1.080
C12: C7 1.391, C11 1.395, H21 1.079

Double bond: O1=C2
Aromatic bonds: C7:C8, C7:C12, C8:C9, C9:C10, C10:C11, C11:C12

SMILES: O=C(CF)COc1ccccc1

C1: at (-1.453, 2.006, -1.346)
C2: at (-1.150, 1.632, -0.241)
C3: at (-0.761, 1.167, 1.091)
N4: at (0.679, 0.905, 1.197)
C5: at (1.139, -0.140, 0.624)
C6: at (0.398, -1.119, -0.168)
C7: at (0.958, -2.228, -0.650)
F8: at (2.240, -2.530, -0.424)
H9: at (-1.719, 2.346, -2.316)
H10: at (-1.343, 0.278, 1.347)
H11: at (-1.008, 1.934, 1.819)
H12: at (2.203, -0.321, 0.737)
H13: at (-0.639, -0.956, -0.417)
H14: at (0.457, -2.971, -1.250)

Bonds of each atom but hydrogen, with their lengths:
C1: C2 1.205, H9 1.062
C2: C1 1.205, C3 1.463
C3: C2 1.463, N4 1.467, H10 1.093, H11 1.086
N4: C3 1.467, C5 1.277
C5: N4 1.277, C6 1.461, H12 1.085
C6: C5 1.461, C7 1.333, H13 1.079
C7: C6 1.333, F8 1.336, H14 1.078
F8: C7 1.336

Double bonds: N4=C5, C6=C7
Triple bond: C1#C2

SMILES: C#CC/N=C\C=C/F